## Computed conformers (isolated molecules, atoms numbered as in the SMILES, hydrogens last, from a machine-learned potential, ±0.1 kcal/mol)

### CC(=O)[C@H]1CCCN[C@@](/C(C)=N\c2conn2)([Si](C)(C)C)NC1

conformer	shape	relative energy (kcal/mol)
1	C1-C2-C4-C5 153°; N8-C9-C10-C11 26°; C10-N12-C13-C14 154°; N8-C9-Si18-C19 108°; hydrogen bond N22-H···N17 2.17 Å	0.00
2	C1-C2-C4-C5 54°; N8-C9-C10-C11 -153°; C10-N12-C13-C14 -141°; N8-C9-Si18-C19 10°; hydrogen bond N8-H···N17 2.18 Å	1.00
3	C1-C2-C4-C5 80°; N8-C9-C10-C11 -167°; C10-N12-C13-C14 -133°; N8-C9-Si18-C19 17°; hydrogen bond N8-H···N17 2.07 Å	1.91
4	C1-C2-C4-C5 -41°; N8-C9-C10-C11 -153°; C10-N12-C13-C14 -141°; N8-C9-Si18-C19 10°; hydrogen bond N8-H···N17 2.14 Å	2.78

### NCc1ccnc(Cl)c1

conformer	shape	relative energy (kcal/mol)
1	H10-N1-C2-C3 172°; N1-C2-C3-C4 -33°	0.00
2	H10-N1-C2-C3 71°; N1-C2-C3-C4 -158°	0.02
3	H10-N1-C2-C3 -59°; N1-C2-C3-C4 -88°	0.52

### C=CCC[SiH2]B(O)O

conformer	shape	relative energy (kcal/mol)
1	C1-C2-C3-C4 -117°; C2-C3-C4-Si5 -180°; C3-C4-Si5-B6 -59°; C4-Si5-B6-O7 -19°; Si5-B6-O7-H18 -179°	0.00
2	C1-C2-C3-C4 -121°; C2-C3-C4-Si5 -179°; C3-C4-Si5-B6 177°; C4-Si5-B6-O7 142°; Si5-B6-O7-H18 -2°	0.16
3	C1-C2-C3-C4 -135°; C2-C3-C4-Si5 54°; C3-C4-Si5-B6 44°; C4-Si5-B6-O7 114°; Si5-B6-O7-H18 1°	0.59
4	C1-C2-C3-C4 -110°; C2-C3-C4-Si5 -56°; C3-C4-Si5-B6 73°; C4-Si5-B6-O7 -115°; Si5-B6-O7-H18 179°	3.85